Enthalpies of isomers of C15H22FN2O3P (calculated, gas phase, 298.15 K, from a machine-learned potential, ±1.3 kJ/mol):

isomer	ΔH relative to the lowest isomer listed (kJ/mol)
CP(C)[C@H]1C[C@@H](CC(=O)OCCOc2cnccn2)C[C@@H]1F	0
CP(C)[C@H]1C[C@@H](CC(=O)OCCOc2cnccn2)C[C@H]1F	3
CP(C)[C@H]1C[C@H](CC(=O)OCCOc2cnccn2)C[C@H]1F	5
CP(C)[C@H]1C[C@H](CC(=O)OCCOc2cnccn2)C[C@@H]1F	9